Tautomers, computed (isolated molecules, 298.15 K, ±1.2 kJ/mol)

tautomer A: tautomer B | ΔH (A to B) (kJ/mol) | ΔG (A to B) (kJ/mol) | B at equilibrium (%)
CN=C(O)NC: CNC(=O)NC | -70.4 | -69.6 | >99